Tautomeric equilibria (calculated, gas phase, 298.15 K, ±1.4 to 4 kJ/mol)

tautomer A                         tautomer B                         ΔH (A to B) (kJ/mol)  ΔG (A to B) (kJ/mol)
O=CCN=Cc1ccc(Cl)cc1                OC=CN=Cc1ccc(Cl)cc1                -4                    -1
C[Si](C)(C)c1nnn[nH]1              C[Si](C)(C)c1nn[nH]n1              2                     2
CC(=O)NCC(=S)OCCC#N                CC(O)=NCC(=S)OCCC#N                56                    63
CC(=O)NCC(=S)OCCC#N                C=C(O)NC=C(S)OCCC#N                146                   147
CC(=O)NCC(=S)OCCC#N                CC(O)=NC=C(S)OCCC#N                89                    91
CC(=O)NCC(=S)OCCC#N                CC(=O)NC=C(S)OCCC#N                36                    36
CC#CC[N+](=O)[O-]                  CC#CC=[N+]([O-])O                  29                    30
CSCC(=O)N(C)COC(C)=O               C=C(O)OCN(C)C(O)=CSC               183                   190
CSCC(=O)N(C)COC(C)=O               CSC=C(O)N(C)COC(C)=O               68                    72
CSCC(=O)N(C)COC(C)=O               C=C(O)OCN(C)C(=O)CSC               102                   111
COC(=O)c1cnc(OC(C)=O)nc1           C=C(O)Oc1ncc(C(=O)OC)cn1           87                    92
Oc1ncc(C2CC2)cn1                   O=c1ncc(C2CC2)c[nH]1               13                    12
NC(=O)CC(=O)NCC=O                  NC(=O)C=C(O)NCC=O                  37                    39
NC(=O)CC(=O)NCC=O                  NC(=O)CC(O)=NC=CO                  60                    63
NC(=O)CC(=O)NCC=O                  NC(=O)CC(=O)NC=CO                  15                    18
NC(=O)CC(=O)NCC=O                  NC(=O)CC(O)=NCC=O                  57                    55
CSCC(C)C[N+](=O)[O-]               CSCC(C)C=[N+]([O-])O               49                    48
C#Cc1ccccc1C(O)c1nn[nH]c1Sc1ncsn1  C#Cc1ccccc1C(O)c1[nH]nnc1Sc1ncsn1  -13                   -13
C#Cc1ccccc1C(O)c1nn[nH]c1Sc1ncsn1  C#Cc1ccccc1C(O)c1n[nH]nc1Sc1ncsn1  -8                    -10
CC(=O)CCC(C)Cc1ccccc1              CC(O)=CCC(C)Cc1ccccc1              42                    42
CC(=O)CCC(C)Cc1ccccc1              C=C(O)CCC(C)Cc1ccccc1              49                    51
CC(=O)OCOB(O)O                     C=C(O)OCOB(O)O                     117                   119